Isomers, calculated (gas phase, 298.15 K)

C7H8N2O4S (±1 kJ/mol):

isomer: enthalpy above the lowest of these (kJ/mol)
O=C(O)[C@@H]1[C@@H](S)[C@H]1OCc1conn1: 0
O=C(O)[C@@H]1[C@H](S)[C@@H]1OCc1conn1: 10
O=C(O)[C@@H]1[C@H](S)[C@H]1OCc1conn1: 3
O=C(O)[C@@H]1[C@@H](S)[C@@H]1OCc1conn1: 1

C13H11N3O4 (±1.3 kJ/mol):

C#Cc1cnc2c(n1)[C@@H]1CC[C@@](C(=O)O)([N+](=O)[O-])[C@@H]1C2: 0
C#Cc1cnc2c(n1)[C@@H]1CC[C@](C(=O)O)([N+](=O)[O-])[C@H]1C2: 46
C#Cc1cnc2c(n1)[C@@H]1CC[C@](C(=O)O)([N+](=O)[O-])[C@@H]1C2: 2
C#Cc1cnc2c(n1)[C@@H]1CC[C@@](C(=O)O)([N+](=O)[O-])[C@H]1C2: 44

C12H13NO3 (±1.1 kJ/mol):

Cc1ccc(/C=N/C(=O)CCC(=O)O)cc1: 0
Cc1ccc(/C=N\C(=O)CCC(=O)O)cc1: 10

C5H7N3O2S2 (±2 kJ/mol):

CSc1nccc(S(N)(=O)=O)n1: 0
CSc1nncc(S(C)(=O)=O)n1: 140
COC(=O)[C@@H](SC)c1nnns1: 90
NS(=O)(=O)[C@@H]1Cc2nscc2N1: 9